Bond dissociation enthalpies, calculated (gas phase, 298.15 K, some bonds left out, ±0.5 kcal/mol):

C#Cc1cccc(C=CCC#N)c1:

bond: radicals formed | bond dissociation enthalpy (kcal/mol)
- C-H: C#Cc1cccc(C=C[CH]C#N)c1 + [H] | 77.5
- C-C: [CH]=Cc1cccc(C#C)c1 + [CH2]C#N | 94.0
- C-C: C#Cc1cccc(C=C[CH2])c1 + [C]#N | 101.2
- C-H: C#Cc1cccc([C]=CCC#N)c1 + [H] | 105.3
- C-H: C#Cc1cccc(C=[C]CC#N)c1 + [H] | 110.2
- C-H: C#Cc1cc[c]c(C=CCC#N)c1 + [H] | 112.3
- C-H: C#Cc1c[c]cc(C=CCC#N)c1 + [H] | 113.1
- C-H: C#Cc1[c]c(C=CCC#N)ccc1 + [H] | 113.1
- C-H: C#Cc1[c]ccc(C=CCC#N)c1 + [H] | 114.4
- C-C: C#Cc1c[c]ccc1 + [CH]=CCC#N | 117.8
- C-H: [C]#Cc1cccc(C=CCC#N)c1 + [H] | 131.0
- C-C: [C]#C + N#CCC=Cc1c[c]ccc1 | 139.6

CCCC(=O)OCC(=O)O:

- C-O: CCCC([O])=O + [CH2]C(=O)O | 82.9
- C-C: [CH2]C + [CH2]C(=O)OCC(=O)O | 86.0
- C-C: [CH3] + [CH2]CC(=O)OCC(=O)O | 89.9
- C-C: [CH2]OC(=O)CCC + O=[C]O | 89.9
- C-H: CCCC(=O)O[CH]C(=O)O + [H] | 92.8
- C-H: CC[CH]C(=O)OCC(=O)O + [H] | 94.3
- C-C: [CH2]CC + O=[C]OCC(=O)O | 95.9
- C-H: C[CH]CC(=O)OCC(=O)O + [H] | 99.7
- C-O: CCC[C]=O + [O]CC(=O)O | 101.3
- C-H: [CH2]CCC(=O)OCC(=O)O + [H] | 101.7
- C-O: CCCC(=O)OC[C]=O + [OH] | 109.2
- O-H: CCCC(=O)OCC([O])=O + [H] | 111.3

C[Si](C)(C)OC=CB(O)O:

- C-Si: [CH3] + C[Si](C)OC=CB(O)O | 94.9
- O-Si: C[Si](C)C + [O]C=CB(O)O | 99.2
- C-H: [CH2][Si](C)(C)OC=CB(O)O + [H] | 101.4
- C-H: C[Si](C)(C)O[C]=CB(O)O + [H] | 105.4
- C-H: C[Si](C)(C)OC=[C]B(O)O + [H] | 110.2
- C-O: C[Si](C)(C)[O] + [CH]=CB(O)O | 113.5
- O-H: C[Si](C)(C)OC=CB([O])O + [H] | 117.5
- C-B: [CH]=CO[Si](C)(C)C + O[B]O | 122.2
- B-O: C[Si](C)(C)OC=C[B]O + [OH] | 150.8

NC(=O)c1cnccc1[N+](=O)[O-]:

- C-N: NC(=O)c1[c]ccnc1 + O=[N+][O-] | 63.7
- C-C: N[C]=O + O=[N+]([O-])c1[c]cncc1 | 98.0
- C-H: NC(=O)c1[c]nccc1[N+](=O)[O-] + [H] | 107.5
- C-H: NC(=O)c1cn[c]cc1[N+](=O)[O-] + [H] | 108.6
- N-H: [NH]C(=O)c1cnccc1[N+](=O)[O-] + [H] | 111.3
- C-H: NC(=O)c1cnc[c]c1[N+](=O)[O-] + [H] | 115.8

O=[N+]([O-])c1ccc2ccc(C(F)(F)F)cc2n1:

- C-N: O=[N+][O-] + FC(F)(F)c1ccc2cc[c]nc2c1 | 64.8
- C-C: O=[N+]([O-])c1ccc2cc[c]cc2n1 + F[C](F)F | 109.6
- C-H: O=[N+]([O-])c1c[c]c2ccc(C(F)(F)F)cc2n1 + [H] | 113.7
- C-H: O=[N+]([O-])c1ccc2[c]cc(C(F)(F)F)cc2n1 + [H] | 113.9
- C-H: O=[N+]([O-])c1ccc2c[c]c(C(F)(F)F)cc2n1 + [H] | 114.8
- C-H: O=[N+]([O-])c1[c]cc2ccc(C(F)(F)F)cc2n1 + [H] | 115.6
- C-F: O=[N+]([O-])c1ccc2ccc([C](F)F)cc2n1 + [F] | 117.2
- C-H: O=[N+]([O-])c1ccc2ccc(C(F)(F)F)[c]c2n1 + [H] | 117.2

C=C(C)CCC#N:

- C-C: [CH2]C(=C)C + [CH2]C#N | 70.0
- C-H: C=C(C)[CH]CC#N + [H] | 87.9
- C-H: [CH2]C(=C)CCC#N + [H] | 88.6
- C-H: C=C(C)C[CH]C#N + [H] | 92.9
- C-C: C=[C]C + [CH2]CC#N | 99.5
- C-C: C=[C]CCC#N + [CH3] | 100.0
- C-H: [CH]=C(C)CCC#N + [H] | 111.4
- C-C: [CH2]CC(=C)C + [C]#N | 121.1